Torsional profiles of Cc1ccc(CC=S)cc1, calculated (gas phase, the rest relaxed at each angle, atoms numbered as in the SMILES, hydrogens last, machine-learned potential, ±0.4 kJ/mol)

| C5-C6-C7-S8 angle (degrees) | torsional energy (kJ/mol) |
| --- | --- |
| 0 | 4 |
| 30 | 8 |
| 60 | 10 |
| 90 | 3 |
| 120 | 0 |
| 150 | 3 |
| 180 | 7 |
| 210 | 3 |
| 240 | 0 |
| 270 | 3 |
| 300 | 10 |
| 330 | 8 |